Conformers (calculated, isolated molecules, atoms numbered as in the SMILES, hydrogens last, ±0.4 kJ/mol)

C[Si](C)(C)/C=C/C=C/C=C/CCO:

conformer: shape | energy above the lowest (kJ/mol)
1: C1-Si2-C5-C6 120°; C5-C6-C7-C8 -180°; C7-C8-C9-C10 -179°; C9-C10-C11-C12 -15°; C10-C11-C12-O13 -65° | 0.0
2: C1-Si2-C5-C6 119°; C5-C6-C7-C8 180°; C7-C8-C9-C10 180°; C9-C10-C11-C12 -115°; C10-C11-C12-O13 -175° | 0.3
3: C1-Si2-C5-C6 0°; C5-C6-C7-C8 180°; C7-C8-C9-C10 179°; C9-C10-C11-C12 -125°; C10-C11-C12-O13 -62° | 0.7
4: C1-Si2-C5-C6 176°; C5-C6-C7-C8 -180°; C7-C8-C9-C10 -179°; C9-C10-C11-C12 121°; C10-C11-C12-O13 63° | 4.1
5: C1-Si2-C5-C6 179°; C5-C6-C7-C8 -180°; C7-C8-C9-C10 180°; C9-C10-C11-C12 116°; C10-C11-C12-O13 177° | 4.9

C[Si](C)(C)/C=C/C=C/C=C\CCO:

1: C1-Si2-C5-C6 122°; C5-C6-C7-C8 -179°; C7-C8-C9-C10 -180°; C9-C10-C11-C12 95°; C10-C11-C12-O13 -65° | 0.0
2: C1-Si2-C5-C6 1°; C5-C6-C7-C8 180°; C7-C8-C9-C10 -180°; C9-C10-C11-C12 86°; C10-C11-C12-O13 59° | 6.3
3: C1-Si2-C5-C6 0°; C5-C6-C7-C8 179°; C7-C8-C9-C10 180°; C9-C10-C11-C12 87°; C10-C11-C12-O13 59° | 6.4
4: C1-Si2-C5-C6 119°; C5-C6-C7-C8 180°; C7-C8-C9-C10 180°; C9-C10-C11-C12 107°; C10-C11-C12-O13 176° | 6.9
5: C1-Si2-C5-C6 2°; C5-C6-C7-C8 -180°; C7-C8-C9-C10 -179°; C9-C10-C11-C12 91°; C10-C11-C12-O13 -180° | 7.4

C[Si](C)(C)/C=C/C=C\C=C/CCO:

1: C1-Si2-C5-C6 123°; C5-C6-C7-C8 -179°; C7-C8-C9-C10 178°; C9-C10-C11-C12 -81°; C10-C11-C12-O13 -59° | 0.0
2: C1-Si2-C5-C6 121°; C5-C6-C7-C8 -180°; C7-C8-C9-C10 180°; C9-C10-C11-C12 86°; C10-C11-C12-O13 59° | 0.0
3: C1-Si2-C5-C6 115°; C5-C6-C7-C8 177°; C7-C8-C9-C10 -179°; C9-C10-C11-C12 118°; C10-C11-C12-O13 63° | 1.3
4: C1-Si2-C5-C6 59°; C5-C6-C7-C8 -179°; C7-C8-C9-C10 179°; C9-C10-C11-C12 103°; C10-C11-C12-O13 177° | 5.5

C[Si](C)(C)/C=C/C=C\C=C\CCO:

1: C1-Si2-C5-C6 121°; C5-C6-C7-C8 -179°; C7-C8-C9-C10 180°; C9-C10-C11-C12 106°; C10-C11-C12-O13 -64° | 0.0
2: C1-Si2-C5-C6 -2°; C5-C6-C7-C8 179°; C7-C8-C9-C10 -179°; C9-C10-C11-C12 -112°; C10-C11-C12-O13 -176° | 6.0
3: C1-Si2-C5-C6 7°; C5-C6-C7-C8 -176°; C7-C8-C9-C10 179°; C9-C10-C11-C12 115°; C10-C11-C12-O13 179° | 6.9
4: C1-Si2-C5-C6 178°; C5-C6-C7-C8 -179°; C7-C8-C9-C10 179°; C9-C10-C11-C12 15°; C10-C11-C12-O13 65° | 10.5
5: C1-Si2-C5-C6 -60°; C5-C6-C7-C8 180°; C7-C8-C9-C10 179°; C9-C10-C11-C12 -116°; C10-C11-C12-O13 -174° | 11.3

COC(=O)[C@@H]1O[C@@H]1OC(C)=O:

1: C1-O2-C3-O4 4°; O2-C3-C5-O6 -157°; O6-C7-O8-C9 -132°; C7-O8-C9-C10 172° | 0.0
2: C1-O2-C3-O4 -2°; O2-C3-C5-O6 2°; O6-C7-O8-C9 95°; C7-O8-C9-C10 -178° | 1.5
3: C1-O2-C3-O4 1°; O2-C3-C5-O6 -172°; O6-C7-O8-C9 88°; C7-O8-C9-C10 -176° | 1.7
4: C1-O2-C3-O4 -2°; O2-C3-C5-O6 -67°; O6-C7-O8-C9 -164°; C7-O8-C9-C10 171° | 11.0

19
COC(=O)[C@@H]1O[C@@H]1OC(C)=O conformer 1, 0.0 kJ/mol
C 0.358 -0.410 -2.949
O 0.266 -1.276 -1.811
C -0.540 -0.830 -0.844
O -1.204 0.170 -0.907
C -0.459 -1.754 0.331
O -1.574 -1.757 1.230
C -0.387 -1.196 1.683
O -0.465 0.176 1.905
C 0.542 0.928 1.386
C 0.235 2.382 1.532
O 1.512 0.451 0.863
H 1.049 -0.895 -3.627
H -0.619 -0.291 -3.410
H 0.734 0.563 -2.644
H -0.012 -2.719 0.134
H 0.132 -1.728 2.470
H 1.128 2.964 1.337
H -0.535 2.629 0.802
H -0.160 2.594 2.522

19
COC(=O)[C@@H]1O[C@@H]1OC(C)=O conformer 2, 1.5 kJ/mol
C 1.103 -2.270 1.581
O 1.307 -1.090 0.792
C 1.324 -1.310 -0.517
O 1.211 -2.388 -1.043
C 1.503 -0.066 -1.332
O 1.675 1.191 -0.665
C 0.473 0.965 -1.340
O -0.645 0.733 -0.544
C -1.397 1.844 -0.282
C -2.542 1.501 0.616
O -1.134 2.926 -0.724
H 0.138 -2.712 1.348
H 1.137 -1.936 2.611
H 1.886 -2.995 1.382
H 2.106 -0.219 -2.217
H 0.279 1.591 -2.198
H -3.229 2.337 0.656
H -3.043 0.604 0.262
H -2.153 1.296 1.612

19
COC(=O)[C@@H]1O[C@@H]1OC(C)=O conformer 3, 1.7 kJ/mol
C -1.363 -1.539 -2.836
O -1.401 -0.267 -2.176
C -0.242 0.088 -1.601
O 0.766 -0.557 -1.633
C -0.423 1.409 -0.915
O 0.765 2.020 -0.408
C -0.154 1.520 0.516
O 0.206 0.351 1.174
C 0.920 0.550 2.323
C 1.334 -0.761 2.910
O 1.161 1.641 2.755
H -0.615 -1.529 -3.624
H -2.355 -1.683 -3.246
H -1.121 -2.323 -2.123
H -1.141 2.077 -1.373
H -0.646 2.250 1.143
H 1.820 -0.591 3.864
H 0.467 -1.406 3.030
H 2.020 -1.251 2.221

19
COC(=O)[C@@H]1O[C@@H]1OC(C)=O conformer 4, 11.0 kJ/mol
C -0.479 3.099 -1.051
O -0.588 2.407 0.200
C -0.714 1.084 0.091
O -0.770 0.484 -0.950
C -0.808 0.451 1.452
O 0.382 0.535 2.261
C 0.009 -0.712 1.761
O 0.889 -1.181 0.785
C 0.382 -2.203 0.039
C 1.281 -2.513 -1.112
O -0.660 -2.737 0.300
H -1.373 2.938 -1.648
H 0.388 2.743 -1.599
H -0.370 4.145 -0.793
H -1.736 0.626 1.983
H -0.303 -1.460 2.476
H 1.013 -3.475 -1.532
H 1.137 -1.734 -1.861
H 2.322 -2.497 -0.802

C(=N/c1ncnc2ncccc12)/c1cccc2c1OCC2:

1: C1-N2-C3-N4 -56°; N2-C1-C13-C14 147° | 0.0
2: C1-N2-C3-N4 56°; N2-C1-C13-C14 -149° | 1.4
3: C1-N2-C3-N4 68°; N2-C1-C13-C14 24° | 6.4
4: C1-N2-C3-N4 -106°; N2-C1-C13-C14 35° | 6.6
5: C1-N2-C3-N4 108°; N2-C1-C13-C14 -35° | 6.6